Distorted molecules, calculated positions (Å), displacements from the relaxed shape (Å), forces (eV/Å, ±0.009) and work on the way back, half of force times distance (eV). Atoms in the order of the SMILES, hydrogens last

# COc1ccc([C@H](O)Cc2cccs2)cc1

atom x y z dx dy dz Fx Fy Fz work
C1 1.990 -3.407 1.920 0.054 0.095 -0.054 -1.161 -3.995 3.061 0.304
O2 0.909 -3.517 1.099 0.076 -0.023 0.010 -3.133 1.808 -2.148 0.151
C3 0.107 -2.282 0.873 -0.097 0.021 -0.029 7.719 -1.036 4.463 0.450
C4 0.592 -1.128 1.443 0.005 -0.020 -0.059 -1.596 3.957 0.833 0.068
C5 -0.224 0.240 1.214 -0.085 0.187 -0.022 5.331 -8.879 1.201 1.070
C6 -1.186 0.156 0.359 0.048 0.113 -0.025 -5.133 -3.587 -1.219 0.311
C7 -1.957 1.318 0.172 0.011 0.002 0.115 -2.383 1.796 -6.755 0.400
O8 -3.457 1.132 -0.156 -0.078 -0.003 -0.186 1.944 -0.703 6.683 0.696
C9 -1.525 1.805 -1.278 0.078 -0.045 0.051 -2.161 2.906 -0.725 0.168
C10 -0.110 2.205 -1.488 0.038 0.041 -0.032 -1.455 -2.018 0.672 0.080
C11 0.839 1.339 -1.954 -0.007 -0.027 -0.006 1.495 -0.909 -1.887 -0.013
C12 2.178 1.993 -1.927 0.039 0.045 -0.092 -5.450 -3.602 -0.245 0.176
C13 1.887 3.058 -1.246 -0.219 -0.123 0.006 19.760 1.980 -3.082 2.295
S14 0.667 3.583 -0.750 0.162 -0.052 0.094 -13.957 4.307 4.132 1.048
C15 -1.748 -1.094 -0.188 -0.143 0.074 0.023 11.317 -1.331 6.577 0.783
C16 -0.860 -2.305 0.039 0.039 0.023 -0.006 -8.557 1.244 -4.787 0.138
H17 1.639 -3.210 2.957 0.003 -0.017 -0.021 0.691 0.752 -0.482 0.000
H18 2.807 -2.904 1.566 0.073 -0.055 -0.052 1.783 2.002 -0.785 -0.030
H19 2.349 -4.478 2.049 0.059 0.048 0.047 -0.277 1.045 -0.378 -0.008
H20 1.428 -1.125 2.188 -0.007 -0.063 0.020 -0.953 0.080 -1.007 0.009
H21 0.233 0.968 1.702 0.065 -0.015 0.004 1.168 3.723 1.791 -0.014
H22 -1.709 2.101 0.800 -0.010 0.027 -0.001 -0.302 1.489 1.730 -0.021
H23 -3.658 0.921 0.912 -0.022 0.208 0.058 -0.362 0.582 -4.346 0.062
H24 -2.188 2.731 -1.580 0.030 0.001 -0.057 0.990 -1.453 0.963 0.013
H25 -1.904 1.085 -2.018 -0.033 -0.007 0.049 0.625 -0.226 0.368 0.001
H26 0.659 0.311 -2.429 0.006 -0.077 -0.065 -0.053 1.775 0.906 0.098
H27 3.060 1.544 -2.111 0.011 0.070 0.061 2.706 -0.940 -0.864 0.044
H28 2.900 3.776 -1.173 -0.027 -0.072 -0.120 -2.630 -1.420 0.379 -0.064
H29 -2.444 -1.122 -0.801 0.017 0.071 0.071 -6.395 -0.161 -5.285 0.248
H30 -1.214 -3.269 -0.386 -0.033 0.000 0.022 0.431 0.815 0.235 0.005

Sum of the work: 8.467 eV. Energy above the relaxed shape: 8.278 eV

# CC#CC(=O)/C=C/[C@H](O)C(F)F

atom x y z dx dy dz Fx Fy Fz work
C1 -1.596 -3.379 1.623 -0.012 0.013 0.011 0.084 -0.240 -4.391 0.026
C2 -0.497 -2.409 1.572 0.031 -0.020 -0.011 -5.354 -4.343 0.017 0.040
C3 0.352 -1.629 1.582 -0.004 -0.064 0.005 6.377 6.175 -0.125 0.211
C4 1.480 -0.544 1.584 0.055 0.036 0.000 -1.015 -2.750 1.377 0.077
O5 2.352 -0.621 2.448 0.070 -0.033 0.001 -1.018 0.507 -1.304 0.045
C6 1.432 0.460 0.530 -0.003 0.027 0.022 1.691 0.900 -0.122 -0.008
C7 0.514 0.513 -0.429 0.010 0.033 0.018 -2.290 -1.236 -0.563 0.037
C8 0.401 1.515 -1.537 -0.087 0.015 0.000 4.004 -0.962 -0.124 0.181
O9 1.577 2.314 -1.374 -0.001 -0.063 0.018 -0.825 1.231 -1.256 0.050
C10 -0.865 2.232 -1.543 -0.060 -0.065 -0.049 10.535 12.748 5.715 0.870
F11 -0.841 3.236 -2.508 -0.051 0.032 -0.001 0.591 0.054 -0.806 0.014
F12 -1.773 1.592 -1.711 0.089 0.116 -0.009 -13.664 -10.315 -2.906 1.193
H13 -1.193 -4.326 1.878 -0.019 0.038 -0.002 0.243 -0.968 0.194 0.021
H14 -2.344 -3.140 2.300 -0.010 -0.016 -0.053 -1.292 0.690 1.245 0.032
H15 -2.142 -3.524 0.508 -0.072 -0.050 -0.136 1.535 0.512 2.954 0.269
H16 2.329 1.119 0.531 0.078 -0.021 -0.011 -1.026 -0.313 -0.014 0.037
H17 -0.316 -0.241 -0.474 -0.015 0.003 -0.016 0.886 0.600 0.463 0.009
H18 0.479 1.016 -2.518 -0.027 0.027 -0.011 -0.187 -0.244 0.231 0.002
H19 1.593 2.969 -2.110 0.027 -0.020 0.022 -0.026 -0.663 0.864 -0.016
H20 -1.008 2.909 -0.561 -0.063 0.076 -0.005 0.752 -1.383 -1.449 0.073

Sum of the work: 3.163 eV. Energy above the relaxed shape: 2.783 eV